Calculated conformers (gas phase, atoms numbered as in the SMILES, hydrogens last, from a machine-learned potential, ±0.4 kJ/mol)

C=CCC[C@@H](CC(=O)O)C(=O)O:

conformer: shape, ΔE (kJ/mol)
1: C1-C2-C3-C4 -108°; C2-C3-C4-C5 -59°; C3-C4-C5-C6 179°; C4-C5-C6-C7 -178°; C5-C6-C7-O8 1°, 0.00
2: C1-C2-C3-C4 119°; C2-C3-C4-C5 -63°; C3-C4-C5-C6 -53°; C4-C5-C6-C7 -54°; C5-C6-C7-O8 117°, 5.76
3: C1-C2-C3-C4 117°; C2-C3-C4-C5 -180°; C3-C4-C5-C6 -63°; C4-C5-C6-C7 -170°; C5-C6-C7-O8 10°, 6.38
4: C1-C2-C3-C4 0°; C2-C3-C4-C5 174°; C3-C4-C5-C6 56°; C4-C5-C6-C7 63°; C5-C6-C7-O8 6°, 7.27
5: C1-C2-C3-C4 1°; C2-C3-C4-C5 -178°; C3-C4-C5-C6 -63°; C4-C5-C6-C7 -170°; C5-C6-C7-O8 7°, 7.36

O=[N+]([O-])c1ccc([C@@H]2N[C@@H]2C(F)(F)F)cc1:

1: O1-N2-C4-C5 0°; C6-C7-C8-N9 -14°; N9-C10-C11-F12 -154°, 0.00
2: O1-N2-C4-C5 179°; C6-C7-C8-N9 147°; N9-C10-C11-F12 -151°, 7.64

c1cc([C@@H]2C[N@@]2C2CCC2)ccn1:

1: C2-C3-C4-C5 52°; C5-N6-C7-C8 161°, 0.00
2: C2-C3-C4-C5 57°; C5-N6-C7-C8 163°, 0.15
3: C2-C3-C4-C5 -126°; C5-N6-C7-C8 -99°, 2.35

c1cc([C@@H]2C[N@]2C2CCC2)ccn1:

1: C2-C3-C4-C5 -13°; C5-N6-C7-C8 -158°, 0.00
2: C2-C3-C4-C5 152°; C5-N6-C7-C8 -163°, 0.38
3: C2-C3-C4-C5 163°; C5-N6-C7-C8 -165°, 3.74

O=C(O)[C@@H]1CCC[C@@H]1[N+](=O)[O-]:

1: O1-C2-O3-H12 2°; O1-C2-C4-C5 -21°; C7-C8-N9-O10 -94°, 0.00
2: O1-C2-O3-H12 3°; O1-C2-C4-C5 -17°; C7-C8-N9-O10 92°, 1.96
3: O1-C2-O3-H12 1°; O1-C2-C4-C5 84°; C7-C8-N9-O10 32°, 4.43
4: O1-C2-O3-H12 -4°; O1-C2-C4-C5 -102°; C7-C8-N9-O10 19°, 9.73
5: O1-C2-O3-H12 -4°; O1-C2-C4-C5 -137°; C7-C8-N9-O10 124°, 13.82

O=C(O)[C@@H]1CCC[C@H]1[N+](=O)[O-]:

1: O1-C2-O3-H12 0°; O1-C2-C4-C5 113°; C7-C8-N9-O10 82°, 0.00
2: O1-C2-O3-H12 0°; O1-C2-C4-C5 110°; C7-C8-N9-O10 89°, 3.92